# Calculated electron affinities of radicals (gas phase, 298.15 K, ±2 kJ/mol)

radical,anion,electron affinity (kJ/mol)
OB(O)C1C[N]COC1,OB(O)C1C[N-]COC1,154.7
COOC[CH]C(=O)O,COOC[CH-]C(=O)O,213.0
[O]B(O)C1CNCOC1,[O-]B(O)C1CNCOC1,323.5
COOCCC([O])=O,COOCCC(=O)[O-],345.0